Reaction enthalpies from bond strengths, calculated (isolated molecules, 298.15 K, bond dissociation enthalpies in kcal/mol, from a machine-learned potential, ±0.6 kcal/mol)

CC(N)Cl + N (ammonia) → NN (hydrazine) + CCCl (chloroethane)
Broken: N-C in CC(N)Cl 89.3, N-H in N (ammonia) 107.2
Formed: N-N in NN (hydrazine) 65.4, C-H in CCCl (chloroethane) 97.4
ΔH = 196.5 - 162.8 = 33.7 kcal/mol

c1ccc(-c2cnc(-c3ccccc3)nc2)cc1 + ClCl (chlorine) → Clc1ccccc1 (chlorobenzene) + Clc1ncc(-c2ccccc2)cn1
Broken: C-C in c1ccc(-c2cnc(-c3ccccc3)nc2)cc1 118.2, Cl-Cl in ClCl (chlorine) 57.8
Formed: C-Cl in Clc1ccccc1 (chlorobenzene) 96.9, C-Cl in Clc1ncc(-c2ccccc2)cn1 93.8
ΔH = 176.0 - 190.7 = -14.7 kcal/mol